**Computed conformers of COB(O)c1ccccn1 (gas phase, atoms numbered as in the SMILES, hydrogens last, ±0.1 kcal/mol)**

conformer,shape,energy above the lowest (kcal/mol)
1,C1-O2-B3-O4 1°; O2-B3-O4-H14 179°; O2-B3-C5-C6 1°; hydrogen bond O4-H···N10 2.20 Å,0.00
2,C1-O2-B3-O4 -176°; O2-B3-O4-H14 -175°; O2-B3-C5-C6 -139°,8.50